Bond dissociation enthalpies of C#Cc1ccc(F)cn1, computed (gas phase, 298.15 K, ±0.5 kcal/mol)

bond,radicals formed,bond dissociation enthalpy (kcal/mol)
C-C,[C]#C + Fc1cc[c]nc1,133.9
C-H,[C]#Cc1ccc(F)cn1 + [H],132.4
C-F,C#Cc1cc[c]cn1 + [F],125.6
C-H,C#Cc1c[c]c(F)cn1 + [H],115.0
C-H,C#Cc1[c]cc(F)cn1 + [H],113.8
C-H,C#Cc1ccc(F)[c]n1 + [H],108.2